Computed isomers (gas phase, 298.15 K)

C9H11NO3Si (±1 kJ/mol)

isomer: ΔH relative to the lowest isomer listed (kJ/mol)
- O=C(C[SiH3])O/N=C/Oc1ccccc1: 0.0
- O=C(C[SiH3])O/N=C\Oc1ccccc1: 0.7

C15H28N4O2 (±4 kJ/mol)

- NN[C@H]1CN[C@]2(OC(=O)[C@@H]3CCCCNC3)CCC[C@@H]2C1: 0.0
- CCc1c(O[C@H](C)CN[C@@H]2CCCCCN2)noc1NC: 129.9
- C#C[C@H]1[C@H](C)[C@]2(NN)N[C@](O)([C@H](O)C(C)C)C[C@]12N(C)C: 266.1

C16H23N3O5 (±1.4 kJ/mol)

- Cc1c([N+](=O)[O-])cnnc1C(C)(C)O[C@H]1CCC[C@@H](C(=O)O)CC1: 0.0
- Cc1c([N+](=O)[O-])cnnc1C(C)(C)O[C@H]1CCC[C@H](C(=O)O)CC1: 3.6